Geometry and vibrations (computed, gas phase, Å, at the energy minimum)

**NC(=O)c1ccccc1C(=O)Nc1cccc(C(=O)O)c1, C15H12N2O4**

Vibrational wavenumbers, cm⁻¹: 19, 31, 50, 52, 71, 82, 111, 154, 161, 175, 207, 235, 265, 290, 323, 333, 373, 392, 400, 417, 429, 484, 516, 533, 565, 590, 603, 609, 624, 642, 672, 698, 710, 747, 754, 772, 775, 791, 802, 813, 835, 904, 911, 920, 932, 953, 986, 1011, 1014, 1014, 1065, 1096, 1098, 1111, 1125, 1153, 1166, 1181, 1185, 1204, 1269, 1290, 1308, 1314, 1343, 1365, 1394, 1396, 1454, 1474, 1522, 1532, 1613, 1618, 1628, 1645, 1652, 1666, 1721, 1738, 1797, 3184, 3195, 3195, 3200, 3208, 3218, 3219, 3256, 3448, 3600, 3743, 3781
Zero-point energy: 6.827 eV
Entropy at 298.15 K (vibrations below 60 cm^-1 counted as 60): 574.4 J/(mol K)
Rotational constants (GHz): 0.647, 0.159, 0.134

33
NC(=O)c1ccccc1C(=O)Nc1cccc(C(=O)O)c1 C15H12N2O4
N 1.8294 1.9594 -2.4313
C 1.0037 1.8793 -1.3650
O -0.1951 1.6680 -1.4910
C 1.6632 2.1468 -0.0428
C 2.3453 3.3633 0.0587
C 2.9674 3.7428 1.2389
C 2.9423 2.8843 2.3304
C 2.2944 1.6627 2.2297
C 1.6290 1.2799 1.0629
C 1.0131 -0.1001 1.1366
O 1.5391 -0.9504 1.8373
N -0.1361 -0.2796 0.4406
C -0.8919 -1.4557 0.3177
C -0.6132 -2.6414 1.0005
C -1.4321 -3.7508 0.8040
C -2.5186 -3.7002 -0.0541
C -2.7920 -2.5120 -0.7309
C -3.9590 -2.4813 -1.6446
O -4.6888 -3.4164 -1.8598
O -4.1393 -1.2797 -2.2328
C -1.9859 -1.3952 -0.5489
H 1.4465 1.7774 -3.3416
H 2.8225 2.0137 -2.3122
H 2.3645 4.0249 -0.7966
H 3.4701 4.6971 1.3002
H 3.4303 3.1602 3.2539
H 2.2954 0.9660 3.0548
H -0.4498 0.5012 -0.1263
H 0.2303 -2.6855 1.6674
H -1.2091 -4.6649 1.3354
H -3.1589 -4.5548 -0.2127
H -4.9160 -1.3797 -2.7964
H -2.2005 -0.4793 -1.0820

**NC(=O)c1ccccc1C(=O)Nc1cccnc1, C13H11N3O2**

Vibrational wavenumbers, cm⁻¹: 31, 35, 56, 77, 88, 117, 171, 210, 232, 256, 282, 322, 350, 372, 394, 412, 419, 486, 522, 566, 590, 601, 623, 639, 676, 712, 721, 755, 768, 786, 800, 813, 822, 850, 907, 912, 934, 964, 986, 1006, 1014, 1038, 1059, 1066, 1098, 1110, 1132, 1154, 1166, 1181, 1216, 1258, 1272, 1306, 1314, 1349, 1367, 1397, 1447, 1474, 1520, 1522, 1603, 1613, 1628, 1636, 1645, 1660, 1720, 1738, 3152, 3180, 3184, 3196, 3204, 3209, 3218, 3256, 3447, 3600, 3742
Zero-point energy: 6.097 eV
Entropy at 298.15 K (vibrations below 60 cm^-1 counted as 60): 515.5 J/(mol K)
Rotational constants (GHz): 0.896, 0.250, 0.206

29
NC(=O)c1ccccc1C(=O)Nc1cccnc1 C13H11N3O2
N 3.1736 -1.0564 -0.5980
C 2.1891 -0.7013 0.2557
O 2.1958 0.3739 0.8400
C 1.1452 -1.7569 0.4818
C 1.6202 -2.9933 0.9295
C 0.7509 -4.0366 1.2122
C -0.6127 -3.8624 1.0133
C -1.0902 -2.6491 0.5415
C -0.2347 -1.5743 0.2901
C -0.9345 -0.3454 -0.2455
O -1.9403 -0.4773 -0.9256
N -0.4097 0.8498 0.1189
C -0.8556 2.1235 -0.2582
C -1.9711 2.3826 -1.0504
C -2.2681 3.7123 -1.3261
C -1.4644 4.7197 -0.8149
N -0.3913 4.4789 -0.0536
C -0.1054 3.2095 0.2098
H 3.0987 -1.8841 -1.1572
H 3.8939 -0.3851 -0.7963
H 2.6838 -3.1224 1.0772
H 1.1370 -4.9762 1.5799
H -1.3017 -4.6688 1.2184
H -2.1431 -2.5064 0.3477
H 0.4428 0.8270 0.6690
H -2.5721 1.5739 -1.4287
H -3.1240 3.9608 -1.9368
H -1.6815 5.7597 -1.0179
H 0.7693 3.0244 0.8242

**NC(=O)c1ccccc1[C@H](O)[C@H]1CC[C@H]2CCCO[C@H]2C1, C17H23NO3**

Vibrational wavenumbers, cm⁻¹: 27, 37, 47, 58, 94, 116, 134, 145, 197, 218, 237, 253, 258, 273, 284, 320, 321, 348, 363, 367, 394, 424, 453, 499, 519, 539, 563, 569, 597, 623, 639, 643, 656, 708, 733, 746, 774, 783, 803, 809, 864, 869, 873, 890, 901, 921, 938, 950, 974, 988, 1006, 1018, 1052, 1058, 1075, 1086, 1093, 1100, 1116, 1125, 1127, 1136, 1142, 1167, 1172, 1180, 1185, 1204, 1227, 1237, 1252, 1272, 1279, 1296, 1305, 1313, 1325, 1332, 1344, 1358, 1362, 1375, 1380, 1386, 1388, 1391, 1396, 1408, 1411, 1420, 1474, 1480, 1481, 1485, 1493, 1498, 1508, 1512, 1526, 1618, 1625, 1647, 1732, 2954, 2970, 3011, 3022, 3025, 3031, 3035, 3040, 3044, 3046, 3070, 3080, 3084, 3093, 3104, 3110, 3178, 3182, 3195, 3209, 3605, 3659, 3747
Zero-point energy: 10.403 eV
Entropy at 298.15 K (vibrations below 60 cm^-1 counted as 60): 577.1 J/(mol K)
Rotational constants (GHz): 0.567, 0.186, 0.173

44
NC(=O)c1ccccc1[C@H](O)[C@H]1CC[C@H]2CCCO[C@H]2C1 C17H23NO3
N -1.7852 -2.4803 -2.3456
C -0.8754 -1.5754 -2.7825
O 0.2534 -1.9177 -3.1072
C -1.3711 -0.1666 -2.8695
C -2.6320 0.0438 -3.4319
C -3.1421 1.3261 -3.5865
C -2.3872 2.4111 -3.1652
C -1.1339 2.2032 -2.6010
C -0.5958 0.9272 -2.4444
C 0.7728 0.8025 -1.7958
O 1.7497 0.3447 -2.7083
C 0.7549 -0.0029 -0.4924
C 2.1030 0.0687 0.2111
C 2.1474 -0.9282 1.3711
C 0.7919 -1.0954 2.0849
C 0.9613 -1.3901 3.5766
C 1.4362 -0.1460 4.3236
C 0.5559 1.0423 3.9782
O 0.4900 1.2573 2.5783
C -0.0943 0.1356 1.9200
C -0.3336 0.5081 0.4570
H -1.4920 -3.4364 -2.2585
H -2.6575 -2.1904 -1.9484
H -3.2040 -0.8057 -3.7806
H -4.1130 1.4725 -4.0374
H -2.7672 3.4166 -3.2779
H -0.5503 3.0526 -2.2721
H 1.0822 1.8174 -1.5316
H 1.4427 -0.5158 -3.0311
H 0.5605 -1.0515 -0.7391
H 2.2372 1.0847 0.5909
H 2.9062 -0.1302 -0.4960
H 2.4578 -1.9066 0.9988
H 2.9096 -0.6159 2.0852
H 0.2544 -1.9295 1.6229
H 1.6597 -2.2165 3.7221
H -0.0010 -1.7066 3.9901
H 2.4663 0.0915 4.0553
H 1.4137 -0.3145 5.4017
H -0.4599 0.8797 4.3646
H 0.9426 1.9634 4.4100
H -1.0605 -0.0637 2.4057
H -0.3817 1.5993 0.4106
H -1.3115 0.1376 0.1446

**NC(=O)c1ccccc1[C@H](O)[C@H]1CC[C@@H]2CCCO[C@@H]2C1, C17H23NO3**

Vibrational wavenumbers, cm⁻¹: 29, 35, 50, 64, 100, 116, 122, 137, 196, 217, 233, 253, 286, 300, 311, 329, 337, 345, 380, 392, 394, 420, 470, 496, 506, 536, 548, 566, 585, 624, 645, 658, 664, 731, 740, 746, 758, 776, 804, 818, 856, 868, 880, 894, 900, 907, 934, 951, 974, 1002, 1006, 1027, 1039, 1048, 1063, 1066, 1096, 1097, 1102, 1118, 1126, 1135, 1150, 1166, 1168, 1180, 1197, 1202, 1227, 1237, 1243, 1270, 1273, 1298, 1300, 1312, 1337, 1341, 1353, 1362, 1364, 1372, 1378, 1383, 1389, 1391, 1395, 1400, 1406, 1418, 1478, 1481, 1484, 1485, 1493, 1499, 1506, 1510, 1526, 1618, 1627, 1647, 1733, 2960, 2968, 3010, 3018, 3019, 3025, 3034, 3039, 3058, 3069, 3072, 3073, 3087, 3088, 3102, 3114, 3175, 3183, 3194, 3209, 3599, 3652, 3738
Zero-point energy: 10.408 eV
Entropy at 298.15 K (vibrations below 60 cm^-1 counted as 60): 573.9 J/(mol K)
Rotational constants (GHz): 0.572, 0.191, 0.182

44
NC(=O)c1ccccc1[C@H](O)[C@H]1CC[C@@H]2CCCO[C@@H]2C1 C17H23NO3
N 1.7293 -2.9863 -1.9087
C 0.5443 -2.4261 -2.2562
O 0.4414 -1.7170 -3.2475
C -0.6116 -2.7856 -1.3760
C -0.7631 -4.1272 -1.0197
C -1.8383 -4.5448 -0.2458
C -2.7684 -3.6092 0.1840
C -2.6143 -2.2721 -0.1646
C -1.5486 -1.8298 -0.9460
C -1.4462 -0.3443 -1.2498
O -1.6617 -0.0707 -2.6190
C -0.1567 0.2934 -0.7093
C -0.1940 1.8182 -0.9017
C -0.7746 2.5417 0.3105
C -0.0358 2.2413 1.6337
C 0.8171 3.4033 2.1458
C 2.1209 3.5197 1.3685
C 2.8378 2.1834 1.4112
O 2.0424 1.1585 0.8450
C 0.8101 0.9659 1.5316
C 0.0499 -0.0970 0.7664
H 2.5391 -2.7167 -2.4380
H 1.8547 -3.3929 -1.0015
H -0.0456 -4.8531 -1.3782
H -1.9489 -5.5888 0.0089
H -3.6128 -3.9160 0.7850
H -3.3410 -1.5460 0.1759
H -2.2828 0.1331 -0.7305
H -0.9937 -0.5733 -3.1100
H 0.6829 -0.0891 -1.2899
H 0.8184 2.1727 -1.0843
H -0.7828 2.0445 -1.7903
H -0.7757 3.6184 0.1264
H -1.8241 2.2571 0.4195
H -0.7895 2.0296 2.3974
H 0.2440 4.3307 2.1008
H 1.0592 3.2280 3.1990
H 2.7599 4.2943 1.7956
H 1.9271 3.7876 0.3278
H 3.0855 1.9281 2.4512
H 3.7602 2.2000 0.8341
H 1.0365 0.6175 2.5496
H -0.9188 -0.2274 1.2607
H 0.5684 -1.0539 0.8384